# Bond dissociation enthalpy by substituent, calculated (gas phase, 298.15 K, ±0.5 kcal/mol)

| substituent | molecule | product | bond dissociation enthalpy (kcal/mol) |
| --- | --- | --- | --- |
| ethynyl | C#CCC(N)CC(=O)O | C#CCC([NH])CC(=O)O + [H] | 101.4 |
| carboxy | NC(CC(=O)O)CC(=O)O | [NH]C(CC(=O)O)CC(=O)O + [H] | 101.7 |
| trimethylsilyl | C[Si](C)(C)CC(N)CC(=O)O | C[Si](C)(C)CC([NH])CC(=O)O + [H] | 101.7 |
| chloro | NC(CCl)CC(=O)O | [NH]C(CCl)CC(=O)O + [H] | 101.7 |
| carbamoyl | NC(=O)CC(N)CC(=O)O | [NH]C(CC(N)=O)CC(=O)O + [H] | 101.8 |
| H | CC(N)CC(=O)O | CC([NH])CC(=O)O + [H] | 101.8 |
| vinyl | C=CCC(N)CC(=O)O | C=CCC([NH])CC(=O)O + [H] | 102.2 |
| hydroxymethyl | NC(CCO)CC(=O)O | [NH]C(CCO)CC(=O)O + [H] | 102.3 |
| mercapto | NC(CS)CC(=O)O | [NH]C(CS)CC(=O)O + [H] | 102.3 |
| acetyl | CC(=O)CC(N)CC(=O)O | CC(=O)CC([NH])CC(=O)O + [H] | 102.4 |
| difluoromethyl | NC(CC(=O)O)CC(F)F | [NH]C(CC(=O)O)CC(F)F + [H] | 102.5 |
| formyl | NC(CC=O)CC(=O)O | [NH]C(CC=O)CC(=O)O + [H] | 102.5 |